## Electron affinities of radicals (computed, isolated molecules, 298.15 K, ±2 kJ/mol)

{"radical": "[O]B(O)CC(=O)Br", "anion": "O=C(Br)CB([O-])O", "electron_affinity_kj_per_mol": 364.6}
{"radical": "O=C(Br)[CH]OC(F)(F)F", "anion": "O=C(Br)[CH-]OC(F)(F)F", "electron_affinity_kj_per_mol": 295.1}
{"radical": "O=C(Br)[CH]c1ccc(F)cc1", "anion": "O=C(Br)[CH-]c1ccc(F)cc1", "electron_affinity_kj_per_mol": 278.1}
{"radical": "O=C(Br)[CH]c1ccccc1", "anion": "O=C(Br)[CH-]c1ccccc1", "electron_affinity_kj_per_mol": 271.6}
{"radical": "O=C([CH]B(O)O)Oc1ccccc1", "anion": "O=C([CH-]B(O)O)Oc1ccccc1", "electron_affinity_kj_per_mol": 270.8}
{"radical": "[O]B(O)CC(=O)Oc1ccccc1", "anion": "O=C(CB([O-])O)Oc1ccccc1", "electron_affinity_kj_per_mol": 322.0}
{"radical": "O=C([CH]B(O)O)c1ccc([N+](=O)[O-])cc1", "anion": "O=C([CH-]B(O)O)c1ccc([N+](=O)[O-])cc1", "electron_affinity_kj_per_mol": 314.9}
{"radical": "[O]B(O)CC(=O)c1ccc([N+](=O)[O-])cc1", "anion": "O=C(CB([O-])O)c1ccc([N+](=O)[O-])cc1", "electron_affinity_kj_per_mol": 377.8}